**Enthalpies of homolysis (computed, gas phase, 298.15 K, some bonds left out, ±0.02 eV)**

C#CC(O)Cl:

{"bond": "C-Cl", "radicals_formed": "C#C[CH]O + [Cl]", "enthalpy_of_homolysis_ev": 2.967}
{"bond": "C-O", "radicals_formed": "C#C[CH]Cl + [OH]", "enthalpy_of_homolysis_ev": 3.599}
{"bond": "C-H", "radicals_formed": "C#C[C](O)Cl + [H]", "enthalpy_of_homolysis_ev": 3.758}
{"bond": "O-H", "radicals_formed": "C#CC([O])Cl + [H]", "enthalpy_of_homolysis_ev": 4.743}
{"bond": "C-C", "radicals_formed": "[C]#C + O[CH]Cl", "enthalpy_of_homolysis_ev": 5.053}
{"bond": "C-H", "radicals_formed": "[C]#CC(O)Cl + [H]", "enthalpy_of_homolysis_ev": 5.808}

C#CC(O)C(=O)OC[N+](=O)[O-]:

{"bond": "C-N", "radicals_formed": "C#CC(O)C(=O)O[CH2] + O=[N+][O-]", "enthalpy_of_homolysis_ev": 2.511}
{"bond": "C-H", "radicals_formed": "C#C[C](O)C(=O)OC[N+](=O)[O-] + [H]", "enthalpy_of_homolysis_ev": 3.246}
{"bond": "C-O", "radicals_formed": "C#C[CH]C(=O)OC[N+](=O)[O-] + [OH]", "enthalpy_of_homolysis_ev": 3.351}
{"bond": "C-C", "radicals_formed": "C#C[CH]O + O=[C]OC[N+](=O)[O-]", "enthalpy_of_homolysis_ev": 3.370}
{"bond": "C-O", "radicals_formed": "C#CC(O)[C]=O + [O]C[N+](=O)[O-]", "enthalpy_of_homolysis_ev": 4.285}
{"bond": "C-H", "radicals_formed": "C#CC(O)C(=O)O[CH][N+](=O)[O-] + [H]", "enthalpy_of_homolysis_ev": 4.369}
{"bond": "C-C", "radicals_formed": "[C]#C + O=C([CH]O)OC[N+](=O)[O-]", "enthalpy_of_homolysis_ev": 4.511}
{"bond": "O-H", "radicals_formed": "C#CC([O])C(=O)OC[N+](=O)[O-] + [H]", "enthalpy_of_homolysis_ev": 4.813}
{"bond": "C-H", "radicals_formed": "[C]#CC(O)C(=O)OC[N+](=O)[O-] + [H]", "enthalpy_of_homolysis_ev": 5.798}

NC(=O)C(=C=O)CCO:

{"bond": "C-C", "radicals_formed": "[CH2]C(=C=O)C(N)=O + [CH2]O", "enthalpy_of_homolysis_ev": 3.449}
{"bond": "C-H", "radicals_formed": "NC(=O)C(=C=O)C[CH]O + [H]", "enthalpy_of_homolysis_ev": 3.994}
{"bond": "C-H", "radicals_formed": "NC(=O)C(=C=O)[CH]CO + [H]", "enthalpy_of_homolysis_ev": 3.996}
{"bond": "C-C", "radicals_formed": "N[C]=O + O=C=[C]CCO", "enthalpy_of_homolysis_ev": 4.004}
{"bond": "C-N", "radicals_formed": "[NH2] + O=[C]C(=C=O)CCO", "enthalpy_of_homolysis_ev": 4.163}
{"bond": "C-O", "radicals_formed": "[CH2]CC(=C=O)C(N)=O + [OH]", "enthalpy_of_homolysis_ev": 4.189}
{"bond": "C-C", "radicals_formed": "NC(=O)[C]=C=O + [CH2]CO", "enthalpy_of_homolysis_ev": 4.196}
{"bond": "O-H", "radicals_formed": "NC(=O)C(=C=O)CC[O] + [H]", "enthalpy_of_homolysis_ev": 4.580}
{"bond": "N-H", "radicals_formed": "[NH]C(=O)C(=C=O)CCO + [H]", "enthalpy_of_homolysis_ev": 4.704}